Isomers (calculated, gas phase, 298.15 K):

C5H9N5O3S2 (±0.011 eV):

isomer	relative enthalpy (eV)
C[C@](/C=N\O)(c1nc(S)n[nH]1)S(N)(=O)=O	0.047
C[C@](/C=N/O)(c1nc(S)n[nH]1)S(N)(=O)=O	0.000

C13H13ClN2 (±0.03 eV):

isomer	relative enthalpy (eV)
C=C[C@H](N/C=C\CCl)c1ccc(C#N)cc1	1.280
Clc1ccc(-c2cc(C3CCC3)[nH]n2)cc1	0.850
Cl[C@H](CCc1ccncc1)c1ccncc1	0.000